**Reaction energies (calculated, isolated molecules, 298.15 K, ±3 kJ/mol)**

| reaction | ΔH (kJ/mol) |
| --- | --- |
| OB(O)C1CCN=N1 + chlorine (ClCl) ⇌ OB(O)C1N=NCC1Cl + hydrogen chloride (Cl) | -122 |